**Reaction energies, calculated (gas phase, 298.15 K, machine-learned potential, ±3 kJ/mol)**

| reaction | reaction enthalpy (kJ/mol) |
| --- | --- |
| CC(=O)CC(C)(C)C + hydrogen cyanide, C#N = CC(C)(C)CC(C)(O)C#N | -34 |
| CC(=O)CC(C)(C)C + water, O = CC(C)(C)CC(C)(O)O | -11 |
| CC(=O)CC(C)(C)C + methanol, CO = COC(C)(O)CC(C)(C)C | -24 |
| CC(=O)CC(C)(C)C + chlorine, ClCl = CC(=O)C(Cl)C(C)(C)C + hydrogen chloride, Cl | -118 |
| CC(=O)CC(C)(C)C + hydrogen, [H][H] = CC(O)CC(C)(C)C | -51 |
| CC(=O)CC(C)(C)C + methane, C = ethane, CC + CC(C)(C)CC=O | 41 |
| CC(=O)CC(C)(C)C + methylamine, CN = CN=C(C)CC(C)(C)C + water, O | 2 |
| CC(=O)CC(C)(C)C + methane, C = acetaldehyde, CC=O + CCC(C)(C)C | 40 |
| NS(=O)(=O)C1(C(F)F)CCCCCC1C(=O)O + chlorine, ClCl = NS(=O)(=O)C1(C(F)(F)Cl)CCCCCC1C(=O)O + hydrogen chloride, Cl | -97 |
| NS(=O)(=O)C1(C(F)F)CCCCCC1C(=O)O = NS(=O)(=O)C1(C(F)F)CCCCCC1 + carbon dioxide, O=C=O | -42 |
| NS(=O)(=O)C1(C(F)F)CCCCCC1C(=O)O + methylamine, CN = CNC(=O)C1CCCCCC1(C(F)F)S(N)(=O)=O + water, O | -31 |
| NS(=O)(=O)C1(C(F)F)CCCCCC1C(=O)O + chlorine, ClCl = NS(=O)(=O)C1(C(F)F)CCCC(Cl)CC1C(=O)O + hydrogen chloride, Cl | -117 |
| NS(=O)(=O)C1(C(F)F)CCCCCC1C(=O)O + methane, C = CC1(S(N)(=O)=O)CCCCCC1C(=O)O + FCF | 11 |
| NS(=O)(=O)C1(C(F)F)CCCCCC1C(=O)O + methanol, CO = COC(=O)C1CCCCCC1(C(F)F)S(N)(=O)=O + water, O | -26 |
| NS(=O)(=O)C1(C(F)F)CCCCCC1C(=O)O + methane, C = CC1CCCCCC1(C(F)F)S(N)(=O)=O + formic acid, O=CO | 34 |
| COC(=O)C(C[Si](C)(C)C)(OC)OC + chlorine, ClCl = COC(=O)C(OC)(OC)C(Cl)[Si](C)(C)C + hydrogen chloride, Cl | -110 |
| COC(=O)C(C[Si](C)(C)C)(OC)OC + methane, C = CC[Si](C)(C)C + COC(=O)C(OC)OC | 41 |
| COC(=O)C(C[Si](C)(C)C)(OC)OC + chlorine, ClCl = COC(C[Si](C)(C)C)(OC)C(=O)OCCl + hydrogen chloride, Cl | -112 |
| COC(=O)C(C[Si](C)(C)C)(OC)OC + methane, C = COC(C)(C[Si](C)(C)C)OC + methyl formate, COC=O | 18 |
| COC(=O)C(C[Si](C)(C)C)(OC)OC + water, O = methanol, CO + COC(C[Si](C)(C)C)(OC)C(=O)O | 15 |
| COCc1cc(COC)[nH]n1 + chlorine, ClCl = COCc1cc(C(Cl)OC)[nH]n1 + hydrogen chloride, Cl | -134 |
| COCc1cc(COC)[nH]n1 + nitric acid, O[N+](=O)[O-] = COCc1n[nH]c(COC)c1[N+](=O)[O-] + water, O | -125 |
| COCc1cc(COC)[nH]n1 + methane, C = dimethyl ether, COC + COCc1cc(C)[nH]n1 | 19 |
| COCc1cc(COC)[nH]n1 + methane, C = dimethyl ether, COC + COCc1cc(C)n[nH]1 | 17 |
| COCc1cc(COC)[nH]n1 + chlorine, ClCl = COCc1n[nH]c(COC)c1Cl + hydrogen chloride, Cl | -111 |
| COCc1cc(COC)[nH]n1 + chlorine, ClCl = COCc1cc(COCCl)n[nH]1 + hydrogen chloride, Cl | -135 |
| CC(O)=Cc1ccc(Cl)cc1 + nitric acid, O[N+](=O)[O-] = CC(O)=Cc1ccc(Cl)cc1[N+](=O)[O-] + water, O | -109 |
| CC(O)=Cc1ccc(Cl)cc1 + 1,3-butadiene, C=CC=C = CC1(O)CC=CCC1c1ccc(Cl)cc1 | -147 |
| CC(O)=Cc1ccc(Cl)cc1 + chlorine, ClCl = CC(O)=Cc1ccc(Cl)cc1Cl + hydrogen chloride, Cl | -120 |
| CC(O)=Cc1ccc(Cl)cc1 + hydrogen, [H][H] = CC(O)Cc1ccc(Cl)cc1 | -94 |
| CC(O)=Cc1ccc(Cl)cc1 + water, O = CC(O)C(O)c1ccc(Cl)cc1 | -19 |
| CC(O)=Cc1ccc(Cl)cc1 + chlorine, ClCl = OC(=Cc1ccc(Cl)cc1)CCl + hydrogen chloride, Cl | -111 |
| CC(O)=Cc1ccc(Cl)cc1 + water, O = CC(O)(O)Cc1ccc(Cl)cc1 | -59 |
| CC(O)=Cc1ccc(Cl)cc1 + hydrogen chloride, Cl = CC(O)(Cl)Cc1ccc(Cl)cc1 | -57 |
| CC(=O)OCC(C)C(C)C + methane, C = CCC(C)C + ethyl acetate, CCOC(C)=O | 12 |
| CC(=O)OCC(C)C(C)C + chlorine, ClCl = CC(=O)OCC(C)(Cl)C(C)C + hydrogen chloride, Cl | -136 |
| CC(=O)OCC(C)C(C)C + water, O = acetic acid, CC(=O)O + CC(C)C(C)CO | 20 |
| CC(=O)OCC(C)C(C)C + methane, C = ethane, CC + CC(=O)OCCC(C)C | 12 |
| CC(=O)OCC(C)C(C)C + chlorine, ClCl = CC(=O)OCC(CCl)C(C)C + hydrogen chloride, Cl | -121 |
| CCc1cnccc1C=O + chlorine, ClCl = O=Cc1ccncc1CCCl + hydrogen chloride, Cl | -121 |
| CCc1cnccc1C=O + chlorine, ClCl = CCc1cnc(Cl)cc1C=O + hydrogen chloride, Cl | -126 |
| CCc1cnccc1C=O + methylamine, CN = CCc1cnccc1C=NC + water, O | -24 |
| CCc1cnccc1C=O + methanol, CO = CCc1cnccc1C(O)OC | -41 |
| CCc1cnccc1C=O + hydrogen, [H][H] = CCc1cnccc1CO | -67 |
| CCc1cnccc1C=O + hydrogen peroxide, OO = CCc1cnccc1C(=O)O + water, O | -363 |
| CCc1cnccc1C=O + hydroxylamine, NO = CCc1cnccc1C=NO + water, O | -57 |
| CCc1cnccc1C=O + hydrogen cyanide, C#N = CCc1cnccc1C(O)C#N | -43 |
| O=C(O)c1ccc2nc(C3CC3)[nH]c2c1 + chlorine, ClCl = O=C(O)c1cc2[nH]c(C3CC3)nc2cc1Cl + hydrogen chloride, Cl | -95 |
| O=C(O)c1ccc2nc(C3CC3)[nH]c2c1 + nitric acid, O[N+](=O)[O-] = O=C(O)c1cc2[nH]c(C3CC3)nc2cc1[N+](=O)[O-] + water, O | -96 |
| O=C(O)c1ccc2nc(C3CC3)[nH]c2c1 = c1ccc2[nH]c(C3CC3)nc2c1 + carbon dioxide, O=C=O | -5 |
| O=C(O)c1ccc2nc(C3CC3)[nH]c2c1 + methane, C = Cc1ccc2nc(C3CC3)[nH]c2c1 + formic acid, O=CO | 49 |
| O=C(O)c1ccc2nc(C3CC3)[nH]c2c1 + methanol, CO = COC(=O)c1ccc2nc(C3CC3)[nH]c2c1 + water, O | -20 |
| O=C(O)c1ccc2nc(C3CC3)[nH]c2c1 + methylamine, CN = CNC(=O)c1ccc2nc(C3CC3)[nH]c2c1 + water, O | -23 |
| O=C(O)c1ccc2nc(C3CC3)[nH]c2c1 + chlorine, ClCl = O=C(O)c1ccc2nc(C3CC3Cl)[nH]c2c1 + hydrogen chloride, Cl | -115 |
| O=C(O)c1ccc2nc(C3CC3)[nH]c2c1 + chlorine, ClCl = O=C(O)c1ccc2nc(C3(Cl)CC3)[nH]c2c1 + hydrogen chloride, Cl | -120 |